Bond dissociation enthalpies (calculated, gas phase, 298.15 K, some bonds left out, from a machine-learned potential, ±0.5 kcal/mol)

**FC(F)(F)OC1(F)CCNCCCC1Br**

bond: radicals formed, bond dissociation enthalpy (kcal/mol)
C-F: [F] (fluorine atom) + F[C](F)OC1(F)CCNCCCC1Br, 126.1
C-O: F[C](F)F + [O]C1(F)CCNCCCC1Br, 97.5
C-O: [O]C(F)(F)F + F[C]1CCNCCCC1Br, 92.1
C-F: FC(F)(F)O[C]1CCNCCCC1Br + [F] (fluorine atom), 108.7
C-Br: FC(F)(F)OC1(F)[CH]CCCNCC1 + [Br] (bromine atom), 64.0
C-H: FC(F)(F)OC1(F)[CH]CNCCCC1Br + [H] (hydrogen atom), 97.3
C-H: FC(F)(F)OC1(F)C[CH]NCCCC1Br + [H] (hydrogen atom), 88.6
N-H: FC(F)(F)OC1(F)CC[N]CCCC1Br + [H] (hydrogen atom), 92.5
C-H: FC(F)(F)OC1(F)CCN[CH]CCC1Br + [H] (hydrogen atom), 94.0
C-H: FC(F)(F)OC1(F)CCNC[CH]CC1Br + [H] (hydrogen atom), 95.5
C-H: FC(F)(F)OC1(F)CCNCC[CH]C1Br + [H] (hydrogen atom), 94.1
C-H: FC(F)(F)OC1(F)CCNCCC[C]1Br + [H] (hydrogen atom), 93.0

**CS(=O)(=O)c1cnc(-c2ccccc2)nc1**

C-S: [CH3] (methyl radical) + O=[S](=O)c1cnc(-c2ccccc2)nc1, 72.5
C-S: C[S](=O)=O + [c]1cnc(-c2ccccc2)nc1, 82.7
C-C: CS(=O)(=O)c1cn[c]nc1 + [c]1ccccc1 (phenyl radical), 119.0
C-H: [CH2]S(=O)(=O)c1cnc(-c2ccccc2)nc1 + [H] (hydrogen atom), 104.2
C-H: CS(=O)(=O)c1[c]nc(-c2ccccc2)nc1 + [H] (hydrogen atom), 107.1
C-H: CS(=O)(=O)c1cnc(-c2[c]cccc2)nc1 + [H] (hydrogen atom), 114.0
C-H: CS(=O)(=O)c1cnc(-c2c[c]ccc2)nc1 + [H] (hydrogen atom), 112.9
C-H: CS(=O)(=O)c1cnc(-c2cc[c]cc2)nc1 + [H] (hydrogen atom), 112.8

**NCC1CN(Cl)CCO1**

C-N: [NH2] (amino radical) + [CH2]C1CN(Cl)CCO1, 87.2
C-C: [CH2]N + ClN1C[CH]OCC1, 82.7
Cl-N: NCC1C[N]CCO1 + [Cl] (chlorine atom), 58.4
N-H: [NH]CC1CN(Cl)CCO1 + [H] (hydrogen atom), 100.8
C-H: N[CH]C1CN(Cl)CCO1 + [H] (hydrogen atom), 92.0
C-H: NC[C]1CN(Cl)CCO1 + [H] (hydrogen atom), 96.7
C-H: NCC1CN(Cl)C[CH]O1 + [H] (hydrogen atom), 97.4

**CC(=O)NCOCO**

C-C: [CH3] (methyl radical) + O=[C]NCOCO, 90.4
C-N: C[C]=O (acetyl radical) + [NH]COCO, 99.6
C-N: CC([NH])=O + [CH2]OCO, 99.7
C-O: [CH2]NC(C)=O + [O]CO, 84.8
C-O: CC(=O)NC[O] + [CH2]O, 93.0
C-O: [CH2]OCNC(C)=O + [OH] (hydroxyl radical), 102.5
C-H: [CH2]C(=O)NCOCO + [H] (hydrogen atom), 98.5
N-H: CC(=O)[N]COCO + [H] (hydrogen atom), 111.8
C-H: CC(=O)N[CH]OCO + [H] (hydrogen atom), 98.7
C-H: CC(=O)NCO[CH]O + [H] (hydrogen atom), 95.8
O-H: CC(=O)NCOC[O] + [H] (hydrogen atom), 107.8